Bonds broken and formed, calculated (gas phase, 298.15 K, bond dissociation enthalpies in kJ/mol, from a machine-learned potential, ±2 kJ/mol):

N#CCC=NOC(=O)Cc1ccncc1 + C → CCc1ccncc1 + N#CCC=NOC=O: ΔH 27.3 kJ/mol
  broken: C-C in N#CCC=NOC(=O)Cc1ccncc1 334.1, C-H in C 438.0
  formed: C-C in CCc1ccncc1 328.8, C-H in N#CCC=NOC=O 416.0

N#CCCC(=O)ON=CN + S → N#CCCS + NC=NOC=O: ΔH 39.0 kJ/mol
  broken: C-C in N#CCCC(=O)ON=CN 387.1, S-H in S 380.5
  formed: C-S in N#CCCS 315.2, C-H in NC=NOC=O 413.4

NC(=O)CC(=O)ON=CB(O)O + F → NF + O=CCC(=O)ON=CB(O)O: ΔH 330.3 kJ/mol
  broken: N-C in NC(=O)CC(=O)ON=CB(O)O 428.9, F-H in F 570.3
  formed: N-F in NF 291.8, C-H in O=CCC(=O)ON=CB(O)O 377.1

NC(=O)CC(=O)ON=C[N+](=O)[O-] + O → NC(=O)CC(=O)O + O=[N+]([O-])C=NO: ΔH -22.0 kJ/mol
  broken: C-O in NC(=O)CC(=O)ON=C[N+](=O)[O-] 290.2, O-H in O 496.4
  formed: C-O in NC(=O)CC(=O)O 461.2, O-H in O=[N+]([O-])C=NO 347.4